Torsional profiles of N[C@@H](Br)CCl (computed, isolated molecules, the rest relaxed at each angle, atoms numbered as in the SMILES, hydrogens last, ±0.004 eV)

| N1-C2-C4-Cl5 angle (degrees) | energy (eV) |
| --- | --- |
| 0 | 0.255 |
| 60 | 0.020 |
| 120 | 0.195 |
| 180 | 0.073 |
| 240 | 0.354 |
| 300 | 0.000 |